A relaxed molecule: computed positions (Å); atoms in the order of the SMILES, hydrogens last

atom x y z
C1 -1.186 -1.379 3.408
C2 -0.910 -1.193 2.250
C3 -0.543 -0.940 0.860
C4 0.647 0.031 0.768
C5 0.968 0.298 -0.670
S6 2.104 -0.469 -1.536
O7 0.118 1.236 -1.145
C8 0.139 1.538 -2.511
Br9 -0.938 0.276 -3.518
H10 -1.438 -1.550 4.425
H11 -1.397 -0.526 0.323
H12 -0.275 -1.879 0.374
H13 1.513 -0.401 1.258
H14 0.384 0.969 1.256
H15 -0.327 2.507 -2.625
H16 1.143 1.483 -2.917

Bonds of each atom but hydrogen, with their lengths:
C1: C2 1.205, H10 1.062
C2: C1 1.205, C3 1.460
C3: C2 1.460, C4 1.539, H11 1.090, H12 1.091
C4: C3 1.539, C5 1.497, H13 1.085, H14 1.090
C5: C4 1.497, S6 1.621, O7 1.352
S6: C5 1.621
O7: C5 1.352, C8 1.399
C8: O7 1.399, Br9 1.941, H15 1.081, H16 1.084
Br9: C8 1.941

Double bond: C5=S6
Triple bond: C1#C2

SMILES: C#CCCC(=S)OCBr